## Calculated reaction enthalpies from bond strengths (isolated molecules, 298.15 K, bond dissociation enthalpies in kJ/mol, from a machine-learned potential, ±3 kJ/mol)

CCC1CCCCC1Cc1ccccc1 + ClCl (chlorine) -> CCC1(Cl)CCCCC1Cc1ccccc1 + Cl (hydrogen chloride): ΔH -141.3 kJ/mol
  broken: C-H in CCC1CCCCC1Cc1ccccc1 406.1, Cl-Cl in ClCl (chlorine) 242.0
  formed: C-Cl in CCC1(Cl)CCCCC1Cc1ccccc1 358.3, H-Cl in Cl (hydrogen chloride) 431.1